Bond dissociation enthalpies of CCCOC(=O)c1cccc(S)c1 (computed, gas phase, 298.15 K, ±2 kJ/mol)

bond: radicals formed; bond dissociation enthalpy (kJ/mol)
- C-H: CCCOC(=O)c1[c]ccc(S)c1 + [H] (hydrogen atom); 478.3
- C-H: CCCOC(=O)c1[c]c(S)ccc1 + [H] (hydrogen atom); 476.1
- C-H: CCCOC(=O)c1cc[c]c(S)c1 + [H] (hydrogen atom); 474.7
- C-H: CCCOC(=O)c1c[c]cc(S)c1 + [H] (hydrogen atom); 472.6
- C-C: CCCO[C]=O + Sc1c[c]ccc1; 448.8
- C-H: [CH2]CCOC(=O)c1cccc(S)c1 + [H] (hydrogen atom); 426.4
- C-O: CCC[O] + O=[C]c1cccc(S)c1; 421.5
- C-H: C[CH]COC(=O)c1cccc(S)c1 + [H] (hydrogen atom); 416.3
- C-H: CC[CH]OC(=O)c1cccc(S)c1 + [H] (hydrogen atom); 410.1
- C-C: [CH3] (methyl radical) + [CH2]COC(=O)c1cccc(S)c1; 379.9
- C-O: [CH2]CC + [O]C(=O)c1cccc(S)c1; 377.8
- C-C: [CH2]C (ethyl radical) + [CH2]OC(=O)c1cccc(S)c1; 373.5
- C-S: CCCOC(=O)c1c[c]ccc1 + [SH] (sulfanyl radical); 367.3
- S-H: CCCOC(=O)c1cccc([S])c1 + [H] (hydrogen atom); 338.3